# Computed heats of reaction (gas phase, 298.15 K, from a machine-learned potential, ±3 kJ/mol)

reaction: type; ΔH (kJ/mol); ΔG (kJ/mol)
- CC(=O)Oc1ccc(C(C)=O)s1 + water, O → acetic acid, CC(=O)O + CC(=O)c1ccc(O)s1: hydrolysis of the C(=O)-O bond; -9; -16
- CC(=O)Oc1ccc(C(C)=O)s1 + chlorine, ClCl → CC(=O)c1ccc(OC(=O)CCl)s1 + hydrogen chloride, Cl: chlorination of a saturated carbon; -93; -89
- CC(=O)Oc1ccc(C(C)=O)s1 + nitric acid, O[N+](=O)[O-] → CC(=O)Oc1sc(C(C)=O)cc1[N+](=O)[O-] + water, O: nitration of the aromatic ring with nitric acid; -114; -106
- CC(=O)NCPF + chlorine, ClCl → CC(=O)NC(Cl)PF + hydrogen chloride, Cl: chlorination of a saturated carbon; -122; -119
- CC(=O)NCPF + chlorine, ClCl → O=C(CCl)NCPF + hydrogen chloride, Cl: chlorination of a saturated carbon; -111; -107
- CC(=O)NCPF + water, O → acetic acid, CC(=O)O + NCPF: hydrolysis of the C(=O)-N bond; 24; 19
- CC(=O)NCPF + methane, C → ethane, CC + O=CNCPF: exchange of groups with methane; 38; 37
- C#CCCCCC(=O)OC + hydrogen, [H][H] → C=CCCCCC(=O)OC: hydrogenation of the C#C bond to C=C; -165; -129
- C#CCCCCC(=O)OC + methane, C → C#CCCCC + methyl acetate, COC(C)=O: exchange of groups with methane; 13; 0
- C#CCCCCC(=O)OC + water, O → C#CCCCCC(=O)O + methanol, CO: hydrolysis of the C(=O)-O bond; 20; 15
- C#CCCCCC(=O)OC + chlorine, ClCl → C#CCC(Cl)CCC(=O)OC + hydrogen chloride, Cl: chlorination of a saturated carbon; -130; -127